# Computed reaction enthalpies from bond strengths (isolated molecules, 298.15 K, bond dissociation enthalpies in kJ/mol, ±2 kJ/mol)

CC(=O)c1cnc(C(C)(C)C)cn1 + hydrogen fluoride, F → CC(C)(C)F + CC(=O)c1cnccn1: ΔH 37.6 kJ/mol
  broken: C-C in CC(=O)c1cnc(C(C)(C)C)cn1 407.0, F-H in hydrogen fluoride, F 570.3
  formed: C-F in CC(C)(C)F 488.6, C-H in CC(=O)c1cnccn1 451.1

COCN(C)C(=O)Cc1ccc(OC)cc1 + hydrogen, [H][H] → anisole, COc1ccccc1 + COCN(C)C(C)=O: ΔH -30.8 kJ/mol
  broken: C-C in COCN(C)C(=O)Cc1ccc(OC)cc1 422.3, H-H in hydrogen, [H][H] 435.4
  formed: C-H in anisole, COc1ccccc1 475.5, C-H in COCN(C)C(C)=O 413.0

O=C(O)CCCO[N+](=O)[O-] + hydrogen sulfide, S → O=C(O)CS + ethyl nitrate, CCO[N+](=O)[O-]: ΔH 28.5 kJ/mol
  broken: C-C in O=C(O)CCCO[N+](=O)[O-] 366.1, S-H in hydrogen sulfide, S 380.5
  formed: C-S in O=C(O)CS 287.3, C-H in ethyl nitrate, CCO[N+](=O)[O-] 430.8

CCN1CCC(Cl)CC1 + hydrogen fluoride, F → FN1CCC(Cl)CC1 + ethane, CC: ΔH 184.5 kJ/mol
  broken: N-C in CCN1CCC(Cl)CC1 337.8, F-H in hydrogen fluoride, F 570.3
  formed: N-F in FN1CCC(Cl)CC1 300.8, C-H in ethane, CC 422.8

C=CCC(=O)NCC1CC1 + hydrogen sulfide, S → O=C(CS)NCC1CC1 + ethylene, C=C: ΔH 21.8 kJ/mol
  broken: C-C in C=CCC(=O)NCC1CC1 404.5, S-H in hydrogen sulfide, S 380.5
  formed: C-S in O=C(CS)NCC1CC1 301.1, C-H in ethylene, C=C 462.1

CC(C)(C)CC(=O)OCCN + bromine, BrBr → CC(C)(C)CC(=O)OCCBr + NBr: ΔH 40.8 kJ/mol
  broken: C-N in CC(C)(C)CC(=O)OCCN 364.1, Br-Br in bromine, BrBr 192.5
  formed: C-Br in CC(C)(C)CC(=O)OCCBr 298.0, N-Br in NBr 217.8